**Tautomers (calculated, gas phase, 298.15 K, machine-learned potential, ±2 kJ/mol)**

tautomer A: tautomer B, ΔH (A to B) (kJ/mol), ΔG (A to B) (kJ/mol)
- OC=C1C=CC(C(F)(F)F)=N1: O=Cc1ccc(C(F)(F)F)[nH]1, -61, -62
- O=CC1C=CC(C(F)(F)F)=N1: O=Cc1ccc(C(F)(F)F)[nH]1, -98, -96